**Computed electron affinities of radicals (isolated molecules, 298.15 K, machine-learned potential, ±2 kJ/mol)**

radical,anion,electron affinity (kJ/mol)
[NH]C1COC(c2ccccc2)C1,[NH-]C1COC(c2ccccc2)C1,119